Tautomeric equilibria (computed, isolated molecules, 298.15 K, ±1.4 to 3 kJ/mol)

tautomer A,tautomer B,ΔH (A to B) (kJ/mol),ΔG (A to B) (kJ/mol),B at equilibrium (%)
O=C(Cl)CC(=O)c1cccs1,O=C(Cl)C=C(O)c1cccs1,-9.1,-6.2,93
O=C(Cl)CC(=O)c1cccs1,O=C(C=C(O)Cl)c1cccs1,14.5,18.1,<1
O=C(O)CC(=O)C1CC1,O=C(O)CC(O)=C1CC1,94.8,93.7,<1
O=C(O)CC(=O)C1CC1,O=C(O)C=C(O)C1CC1,2.1,5.4,10
O=C(O)CC(=O)C1CC1,OC(O)=CC(O)=C1CC1,165.4,163.8,<1
O=C(O)CC(=O)C1CC1,O=C(C=C(O)O)C1CC1,19.3,23.3,<1
O=C(O)CC(=O)CC(=O)CCl,O=C(O)C=C(O)C=C(O)CCl,-7.5,-1.4,63
O=C(O)CC(=O)CC(=O)CCl,OC(O)=CC(O)=CC(O)=CCl,100.7,105.5,<1
O=C(O)CC(=O)CC(=O)CCl,O=C(C=C(O)C=C(O)O)CCl,28.6,34.7,<1
O=C(O)CC(=O)CC(=O)CCl,O=C(O)C=C(O)CC(=O)CCl,-6.4,-2.6,74
O=C(O)CC(=O)Cl,O=C(O)C=C(O)Cl,19.4,25.7,<1
O=C(O)CC(=O)Cl,O=C(Cl)C=C(O)O,24.6,30.5,<1
O=C(O)CC(=O)O,O=C(O)C=C(O)O,27.0,31.2,<1
O=C(O)CC(=O)OC(F)(F)F,O=C(C=C(O)O)OC(F)(F)F,24.7,29.4,<1
O=C(O)CC(=O)OC(F)(F)F,O=C(O)C=C(O)OC(F)(F)F,30.5,35.7,<1
O=C(O)CC(=O)c1ccc(C(F)(F)F)cc1,O=C(O)C=C(O)c1ccc(C(F)(F)F)cc1,-14.3,-10.4,99
O=C(O)CC(=O)c1ccc(C(F)(F)F)cc1,O=C(C=C(O)O)c1ccc(C(F)(F)F)cc1,13.4,17.6,<1
O=C(O)CC(=O)c1ccncc1,O=C(O)C=C(O)c1ccncc1,-15.8,-11.6,>99
O=C(O)CC(=O)c1ccncc1,O=C(C=C(O)O)c1ccncc1,12.5,16.9,<1
O=C(S)CC(=O)C1CO1,OC(=S)CC(O)=C1CO1,106.0,104.9,<1
O=C(S)CC(=O)C1CO1,O=C(S)C=C(O)C1CO1,-12.1,-9.7,98
O=C(S)CC(=O)C1CO1,OC(=S)C=C(O)C1CO1,-1.0,3.4,21
O=C(S)CC(=O)C1CO1,OC(S)=CC(O)=C1CO1,131.4,128.8,<1
O=C(S)CC(=O)c1ccccc1,O=C(C=C(O)S)c1ccccc1,9.0,10.6,1
O=C(S)CC(=O)c1ccccc1,OC(=S)C=C(O)c1ccccc1,1.6,5.5,10
O=C(S)CC(=O)c1ccccc1,O=C(S)C=C(O)c1ccccc1,-10.0,-7.8,96
O=C(S)CC(=O)c1ccccc1,O=C(CC(O)=S)c1ccccc1,21.2,21.2,<1
O=CC(=O)CC(=O)C(F)F,O=CC(=O)C=C(O)C(F)F,-15.6,-11.1,99
O=CC(=O)CC(=O)C(F)F,O=CC(=O)CC(O)=C(F)F,59.0,60.9,<1
O=CC(=O)CC(=O)C(F)F,O=CC(O)=CC(O)=C(F)F,56.4,61.2,<1
O=CC(=O)CC(=O)C(F)F,O=CC(O)=CC(=O)C(F)F,-18.3,-14.4,>99
O=CC(=O)CC(=O)c1ccc(C(F)(F)F)cc1,O=CC(=O)C=C(O)c1ccc(C(F)(F)F)cc1,-17.9,-14.0,>99
O=CC(=O)CC(=O)c1ccc(C(F)(F)F)cc1,O=CC(O)=CC(=O)c1ccc(C(F)(F)F)cc1,-19.9,-15.9,>99